Conformers of COCC/C(S)=N\O (computed, isolated molecules, atoms numbered as in the SMILES, hydrogens last, machine-learned potential, ±0.4 kJ/mol)

{"conformer": "1", "shape": "C1-O2-C3-C4 175°; O2-C3-C4-C5 -67°; C3-C4-C5-S6 92°; C4-C5-S6-H16 -34°; C5-N7-O8-H17 -178°", "energy_above_the_lowest_kj_per_mol": 0.0}
{"conformer": "2", "shape": "C1-O2-C3-C4 -179°; O2-C3-C4-C5 -179°; C3-C4-C5-S6 95°; C4-C5-S6-H16 -175°; C5-N7-O8-H17 -178°", "energy_above_the_lowest_kj_per_mol": 0.2}
{"conformer": "3", "shape": "C1-O2-C3-C4 -78°; O2-C3-C4-C5 -177°; C3-C4-C5-S6 96°; C4-C5-S6-H16 -174°; C5-N7-O8-H17 -178°", "energy_above_the_lowest_kj_per_mol": 3.6}